Enthalpies of isomers of C5H9NO3S (computed, gas phase, 298.15 K, ±1.9 kJ/mol)

{"isomer": "C=C(C)N(C(=O)O)[S@@](C)=O", "enthalpy_above_the_lowest_of_these_kj_per_mol": 91.1}
{"isomer": "O=C(O)N1CCO[C@@H](S)C1", "enthalpy_above_the_lowest_of_these_kj_per_mol": 0.0}